# Calculated enthalpies of homolysis of COc1ccc(CN(C=O)Cc2cccs2)cc1 (gas phase, 298.15 K, ±0.7 kcal/mol)

bond: radicals formed | enthalpy of homolysis (kcal/mol)
C-O: [CH3] + [O]c1ccc(CN(C=O)Cc2cccs2)cc1 | 64.7
C-N: COc1ccc(C[N]C=O)cc1 + [CH2]c1cccs1 | 80.2
C-N: [CH2]c1ccc(OC)cc1 + O=C[N]Cc1cccs1 | 83.7
C-H: COc1ccc(CN([CH]c2cccs2)C=O)cc1 + [H] | 84.8
C-H: COc1ccc([CH]N(C=O)Cc2cccs2)cc1 + [H] | 86.3
C-H: COc1ccc(CN([C]=O)Cc2cccs2)cc1 + [H] | 94.0
C-N: COc1ccc(C[N]Cc2cccs2)cc1 + [CH]=O | 96.9
C-H: [CH2]Oc1ccc(CN(C=O)Cc2cccs2)cc1 + [H] | 97.6
C-C: COc1cc[c]cc1 + [CH2]N(C=O)Cc1cccs1 | 98.8
C-O: C[O] + O=CN(Cc1cc[c]cc1)Cc1cccs1 | 102.0
C-C: [CH2]N(C=O)Cc1ccc(OC)cc1 + [c]1cccs1 | 102.2
C-H: COc1[c]cc(CN(C=O)Cc2cccs2)cc1 + [H] | 112.5
C-H: COc1c[c]c(CN(C=O)Cc2cccs2)cc1 + [H] | 112.9
C-H: COc1ccc(CN(C=O)Cc2c[c]cs2)cc1 + [H] | 115.4
C-H: COc1ccc(CN(C=O)Cc2[c]ccs2)cc1 + [H] | 115.6
C-H: COc1ccc(CN(C=O)Cc2cc[c]s2)cc1 + [H] | 117.5